# Tautomeric equilibria, computed (isolated molecules, 298.15 K, ±0.02 eV)

tautomer A	tautomer B	ΔH (A to B) (eV)	ΔG (A to B) (eV)
C=c1ccc(=C(O)O)nc1	Cc1ccc(C(=O)O)nc1	-1.602	-1.632
C=C1C=CC(C(=O)O)N=C1	Cc1ccc(C(=O)O)nc1	-1.348	-1.370